Calculated deprotonation enthalpy by substituent (gas phase, 298.15 K, ±1.8 kJ/mol):

substituent,molecule,product,deprotonation enthalpy (kJ/mol)
nitro,CCCCC[N+](=O)[O-],CCCC[CH-][N+](=O)[O-],1488.9
formyl,CCCCCC=O,CCCC[CH-]C=O,1522.5
acetyl,CCCCCC(C)=O,CCCC[CH-]C(C)=O,1529.7
carboxy,CCCCCC(=O)O,CCCC[CH-]C(=O)O,1536.9
methylsulfonyl,CCCCCS(C)(=O)=O,CCCC[CH-]S(C)(=O)=O,1542.6
methoxycarbonyl,CCCCCC(=O)OC,CCCC[CH-]C(=O)OC,1551.0
carbamoyl,CCCCCC(N)=O,CCCC[CH-]C(N)=O,1563.8
cyano,CCCCCC#N,CCCC[CH-]C#N,1566.9